Bonds broken and formed, computed (gas phase, 298.15 K, bond dissociation enthalpies in kcal/mol, from a machine-learned potential, ±0.6 kcal/mol)

O=[N+]([O-])c1ccc(C=CC2CC2)cc1 + O → OC1CC1 + C=Cc1ccc([N+](=O)[O-])cc1; broken C-C in O=[N+]([O-])c1ccc(C=CC2CC2)cc1 110.6, O-H in O 118.6; formed C-O in OC1CC1 102.7, C-H in C=Cc1ccc([N+](=O)[O-])cc1 111.0; ΔH 229.2 - 213.7 = 15.5 kcal/mol

CC(CBr)C(=O)N=[N+]=[N-] + Br → BrCBr + CCC(=O)N=[N+]=[N-]; broken C-C in CC(CBr)C(=O)N=[N+]=[N-] 80.4, Br-H in Br 87.2; formed C-Br in BrCBr 65.5, C-H in CCC(=O)N=[N+]=[N-] 92.3; ΔH 167.6 - 157.8 = 9.8 kcal/mol